Molecules in contact (calculated, gas phase, best geometry found, against the relaxed molecules far apart, machine-learned potential, ±0.4 kJ/mol):

pair                                  binding energy (kJ/mol)  closest contact
O=C=CCCl with formaldehyde, C=O       19.8                     H···O 2.40 Å
P/C=C/Cl with trimethylamine, CN(C)C  20.6                     H···N 2.33 Å